## Reaction enthalpies from bond strengths, calculated (isolated molecules, 298.15 K, bond dissociation enthalpies in kJ/mol, machine-learned potential, ±3 kJ/mol)

Cc1cccc(C(=O)OCCc2ccccc2)c1 + chlorine (ClCl) → Cc1cccc(C(=O)OCCCl)c1 + chlorobenzene (Clc1ccccc1); broken C-C in Cc1cccc(C(=O)OCCc2ccccc2)c1 436, Cl-Cl in chlorine (ClCl) 242; formed C-Cl in Cc1cccc(C(=O)OCCCl)c1 354, C-Cl in chlorobenzene (Clc1ccccc1) 405; ΔH 678 - 759 = -81 kJ/mol